Calculated bond dissociation enthalpy by substituent (gas phase, 298.15 K, machine-learned potential, ±2 kJ/mol)

substituent      molecule                    product                             bond dissociation enthalpy (kJ/mol)
carboxy          NCc1cccc(NCC(=O)O)c1        NCc1cc[c]c(NCC(=O)O)c1 + [H]        473.2
H                CNc1cccc(CN)c1              CNc1[c]ccc(CN)c1 + [H]              472.9
methoxy          COCNc1cccc(CN)c1            COCNc1[c]ccc(CN)c1 + [H]            473.7
benzyl           NCc1cccc(NCCc2ccccc2)c1     NCc1cc[c]c(NCCc2ccccc2)c1 + [H]     470.7
tert-butyl       CC(C)(C)CNc1cccc(CN)c1      CC(C)(C)CNc1[c]ccc(CN)c1 + [H]      470.2
chloro           NCc1cccc(NCCl)c1            NCc1cc[c]c(NCCl)c1 + [H]            472.6
carbamoyl        NCc1cccc(NCC(N)=O)c1        NCc1cc[c]c(NCC(N)=O)c1 + [H]        474.9
amino            NCNc1cccc(CN)c1             NCNc1[c]ccc(CN)c1 + [H]             470.8
formyl           NCc1cccc(NCC=O)c1           NCc1cc[c]c(NCC=O)c1 + [H]           473.2
ethynyl          C#CCNc1cccc(CN)c1           C#CCNc1[c]ccc(CN)c1 + [H]           472.8
vinyl            C=CCNc1cccc(CN)c1           C=CCNc1[c]ccc(CN)c1 + [H]           471.2
methoxycarbonyl  COC(=O)CNc1cccc(CN)c1       COC(=O)CNc1[c]ccc(CN)c1 + [H]       472.8
fluoro           NCc1cccc(NCF)c1             NCc1cc[c]c(NCF)c1 + [H]             472.7
phenyl           NCc1cccc(NCc2ccccc2)c1      NCc1cc[c]c(NCc2ccccc2)c1 + [H]      473.5
isopropyl        CC(C)CNc1cccc(CN)c1         CC(C)CNc1[c]ccc(CN)c1 + [H]         471.4
cyano            N#CCNc1cccc(CN)c1           N#CCNc1[c]ccc(CN)c1 + [H]           471.0
acetyl           CC(=O)CNc1cccc(CN)c1        CC(=O)CNc1[c]ccc(CN)c1 + [H]        471.8
dimethylamino    CN(C)CNc1cccc(CN)c1         CN(C)CNc1[c]ccc(CN)c1 + [H]         472.1
nitro            NCc1cccc(NC[N+](=O)[O-])c1  NCc1cc[c]c(NC[N+](=O)[O-])c1 + [H]  472.0
ethyl            CCCNc1cccc(CN)c1            CCCNc1[c]ccc(CN)c1 + [H]            472.4
methylsulfonyl   CS(=O)(=O)CNc1cccc(CN)c1    CS(=O)(=O)CNc1[c]ccc(CN)c1 + [H]    469.7
methyl           CCNc1cccc(CN)c1             CCNc1[c]ccc(CN)c1 + [H]             472.3
hydroxy          NCc1cccc(NCO)c1             NCc1cc[c]c(NCO)c1 + [H]             470.0
mercapto         NCc1cccc(NCS)c1             NCc1cc[c]c(NCS)c1 + [H]             470.8
trifluoromethyl  NCc1cccc(NCC(F)(F)F)c1      NCc1cc[c]c(NCC(F)(F)F)c1 + [H]      470.4
acetamido        CC(=O)NCNc1cccc(CN)c1       CC(=O)NCNc1[c]ccc(CN)c1 + [H]       467.4
bromo            NCc1cccc(NCBr)c1            NCc1cc[c]c(NCBr)c1 + [H]            475.4
cyclopropyl      NCc1cccc(NCC2CC2)c1         NCc1cc[c]c(NCC2CC2)c1 + [H]         473.0
aminomethyl      NCCNc1cccc(CN)c1            NCCNc1[c]ccc(CN)c1 + [H]            472.3
methylthio       CSCNc1cccc(CN)c1            CSCNc1[c]ccc(CN)c1 + [H]            474.1
acetoxy          CC(=O)OCNc1cccc(CN)c1       CC(=O)OCNc1[c]ccc(CN)c1 + [H]       471.9
hydroxymethyl    NCc1cccc(NCCO)c1            NCc1cc[c]c(NCCO)c1 + [H]            472.9

substituent      molecule                        product                              bond dissociation enthalpy (kJ/mol)
aminomethyl      NCC(O)NC(=O)c1ccccc1            NCC(O)N[C]=O + [c]1ccccc1            431.3
carbamoyl        NC(=O)C(O)NC(=O)c1ccccc1        NC(=O)C(O)N[C]=O + [c]1ccccc1        433.3
chloro           O=C(NC(O)Cl)c1ccccc1            O=[C]NC(O)Cl + [c]1ccccc1            433.7
H                O=C(NCO)c1ccccc1                O=[C]NCO + [c]1ccccc1                429.6
hydroxy          O=C(NC(O)O)c1ccccc1             O=[C]NC(O)O + [c]1ccccc1             430.1
amino            NC(O)NC(=O)c1ccccc1             NC(O)N[C]=O + [c]1ccccc1             430.0
vinyl            C=CC(O)NC(=O)c1ccccc1           C=CC(O)N[C]=O + [c]1ccccc1           430.0
benzyl           O=C(NC(O)Cc1ccccc1)c1ccccc1     O=[C]NC(O)Cc1ccccc1 + [c]1ccccc1     430.8
ethyl            CCC(O)NC(=O)c1ccccc1            CCC(O)N[C]=O + [c]1ccccc1            429.5
methylthio       CSC(O)NC(=O)c1ccccc1            CSC(O)N[C]=O + [c]1ccccc1            430.5
isopropyl        CC(C)C(O)NC(=O)c1ccccc1         CC(C)C(O)N[C]=O + [c]1ccccc1         429.0
acetoxy          CC(=O)OC(O)NC(=O)c1ccccc1       CC(=O)OC(O)N[C]=O + [c]1ccccc1       427.9
carboxy          O=C(NC(O)C(=O)O)c1ccccc1        O=[C]NC(O)C(=O)O + [c]1ccccc1        444.5
cyano            N#CC(O)NC(=O)c1ccccc1           N#CC(O)N[C]=O + [c]1ccccc1           437.6
methyl           CC(O)NC(=O)c1ccccc1             CC(O)N[C]=O + [c]1ccccc1             429.4
acetamido        CC(=O)NC(O)NC(=O)c1ccccc1       CC(=O)NC(O)N[C]=O + [c]1ccccc1       429.2
dimethylamino    CN(C)C(O)NC(=O)c1ccccc1         CN(C)C(O)N[C]=O + [c]1ccccc1         429.8
tert-butyl       CC(C)(C)C(O)NC(=O)c1ccccc1      CC(C)(C)C(O)N[C]=O + [c]1ccccc1      430.3
mercapto         O=C(NC(O)S)c1ccccc1             O=[C]NC(O)S + [c]1ccccc1             432.7
hydroxymethyl    O=C(NC(O)CO)c1ccccc1            O=[C]NC(O)CO + [c]1ccccc1            432.7
methylsulfonyl   CS(=O)(=O)C(O)NC(=O)c1ccccc1    CS(=O)(=O)C(O)N[C]=O + [c]1ccccc1    433.1
ethynyl          C#CC(O)NC(=O)c1ccccc1           C#CC(O)N[C]=O + [c]1ccccc1           432.2
methoxy          COC(O)NC(=O)c1ccccc1            COC(O)N[C]=O + [c]1ccccc1            431.2
methoxycarbonyl  COC(=O)C(O)NC(=O)c1ccccc1       COC(=O)C(O)N[C]=O + [c]1ccccc1       424.0
phenyl           O=C(NC(O)c1ccccc1)c1ccccc1      O=[C]NC(O)c1ccccc1 + [c]1ccccc1      430.6
fluoro           O=C(NC(O)F)c1ccccc1             O=[C]NC(O)F + [c]1ccccc1             431.5
trifluoromethyl  O=C(NC(O)C(F)(F)F)c1ccccc1      O=[C]NC(O)C(F)(F)F + [c]1ccccc1      435.9
bromo            O=C(NC(O)Br)c1ccccc1            O=[C]NC(O)Br + [c]1ccccc1            435.5
formyl           O=CC(O)NC(=O)c1ccccc1           O=[C]NC(O)C=O + [c]1ccccc1           434.8
nitro            O=C(NC(O)[N+](=O)[O-])c1ccccc1  O=[C]NC(O)[N+](=O)[O-] + [c]1ccccc1  434.4
cyclopropyl      O=C(NC(O)C1CC1)c1ccccc1         O=[C]NC(O)C1CC1 + [c]1ccccc1         429.6
acetyl           CC(=O)C(O)NC(=O)c1ccccc1        CC(=O)C(O)N[C]=O + [c]1ccccc1        434.6

substituent      molecule                         product                                  bond dissociation enthalpy (kJ/mol)
cyclopropyl      CSCNC(=O)c1cccc(C2CC2)c1         CSC[N]C(=O)c1cccc(C2CC2)c1 + [H]         443.1
methyl           CSCNC(=O)c1cccc(C)c1             CSC[N]C(=O)c1cccc(C)c1 + [H]             440.9
acetoxy          CSCNC(=O)c1cccc(OC(C)=O)c1       CSC[N]C(=O)c1cccc(OC(C)=O)c1 + [H]       444.6
ethyl            CCc1cccc(C(=O)NCSC)c1            CCc1cccc(C(=O)[N]CSC)c1 + [H]            442.8
methoxy          COc1cccc(C(=O)NCSC)c1            COc1cccc(C(=O)[N]CSC)c1 + [H]            441.9
fluoro           CSCNC(=O)c1cccc(F)c1             CSC[N]C(=O)c1cccc(F)c1 + [H]             441.3
methylthio       CSCNC(=O)c1cccc(SC)c1            CSC[N]C(=O)c1cccc(SC)c1 + [H]            441.6
acetamido        CSCNC(=O)c1cccc(NC(C)=O)c1       CSC[N]C(=O)c1cccc(NC(C)=O)c1 + [H]       443.3
H                CSCNC(=O)c1ccccc1                CSC[N]C(=O)c1ccccc1 + [H]                442.2
dimethylamino    CSCNC(=O)c1cccc(N(C)C)c1         CSC[N]C(=O)c1cccc(N(C)C)c1 + [H]         442.1
carboxy          CSCNC(=O)c1cccc(C(=O)O)c1        CSC[N]C(=O)c1cccc(C(=O)O)c1 + [H]        444.4
vinyl            C=Cc1cccc(C(=O)NCSC)c1           C=Cc1cccc(C(=O)[N]CSC)c1 + [H]           442.1
formyl           CSCNC(=O)c1cccc(C=O)c1           CSC[N]C(=O)c1cccc(C=O)c1 + [H]           444.5
nitro            CSCNC(=O)c1cccc([N+](=O)[O-])c1  CSC[N]C(=O)c1cccc([N+](=O)[O-])c1 + [H]  441.8
phenyl           CSCNC(=O)c1cccc(-c2ccccc2)c1     CSC[N]C(=O)c1cccc(-c2ccccc2)c1 + [H]     442.3
ethynyl          C#Cc1cccc(C(=O)NCSC)c1           C#Cc1cccc(C(=O)[N]CSC)c1 + [H]           441.9
carbamoyl        CSCNC(=O)c1cccc(C(N)=O)c1        CSC[N]C(=O)c1cccc(C(N)=O)c1 + [H]        442.2
acetyl           CSCNC(=O)c1cccc(C(C)=O)c1        CSC[N]C(=O)c1cccc(C(C)=O)c1 + [H]        445.7
hydroxymethyl    CSCNC(=O)c1cccc(CO)c1            CSC[N]C(=O)c1cccc(CO)c1 + [H]            441.8
amino            CSCNC(=O)c1cccc(N)c1             CSC[N]C(=O)c1cccc(N)c1 + [H]             443.6
tert-butyl       CSCNC(=O)c1cccc(C(C)(C)C)c1      CSC[N]C(=O)c1cccc(C(C)(C)C)c1 + [H]      441.4
aminomethyl      CSCNC(=O)c1cccc(CN)c1            CSC[N]C(=O)c1cccc(CN)c1 + [H]            444.0
methoxycarbonyl  COC(=O)c1cccc(C(=O)NCSC)c1       COC(=O)c1cccc(C(=O)[N]CSC)c1 + [H]       444.9
bromo            CSCNC(=O)c1cccc(Br)c1            CSC[N]C(=O)c1cccc(Br)c1 + [H]            441.4
methylsulfonyl   CSCNC(=O)c1cccc(S(C)(=O)=O)c1    CSC[N]C(=O)c1cccc(S(C)(=O)=O)c1 + [H]    443.4
hydroxy          CSCNC(=O)c1cccc(O)c1             CSC[N]C(=O)c1cccc(O)c1 + [H]             443.0
isopropyl        CSCNC(=O)c1cccc(C(C)C)c1         CSC[N]C(=O)c1cccc(C(C)C)c1 + [H]         441.9
chloro           CSCNC(=O)c1cccc(Cl)c1            CSC[N]C(=O)c1cccc(Cl)c1 + [H]            441.3
cyano            CSCNC(=O)c1cccc(C#N)c1           CSC[N]C(=O)c1cccc(C#N)c1 + [H]           440.4
mercapto         CSCNC(=O)c1cccc(S)c1             CSC[N]C(=O)c1cccc(S)c1 + [H]             441.8
trifluoromethyl  CSCNC(=O)c1cccc(C(F)(F)F)c1      CSC[N]C(=O)c1cccc(C(F)(F)F)c1 + [H]      441.3